**Conformers of C=CO[C@@H](S)/C=C\CC(=O)O, calculated (isolated molecules, atoms numbered as in the SMILES, hydrogens last, ±0.4 kJ/mol)**

conformer: shape | energy above the lowest (kJ/mol)
- 1: C1-C2-O3-C4 4°; C2-O3-C4-S5 80°; O3-C4-S5-H16 -65°; O3-C4-C6-C7 156°; C6-C7-C8-C9 -85° | 0.0
- 2: C1-C2-O3-C4 -2°; C2-O3-C4-S5 74°; O3-C4-S5-H16 85°; O3-C4-C6-C7 156°; C6-C7-C8-C9 -160° | 0.1
- 3: C1-C2-O3-C4 2°; C2-O3-C4-S5 80°; O3-C4-S5-H16 -62°; O3-C4-C6-C7 156°; C6-C7-C8-C9 147° | 0.6
- 4: C1-C2-O3-C4 177°; C2-O3-C4-S5 73°; O3-C4-S5-H16 -172°; O3-C4-C6-C7 127°; C6-C7-C8-C9 79° | 7.2
- 5: C1-C2-O3-C4 165°; C2-O3-C4-S5 165°; O3-C4-S5-H16 -61°; O3-C4-C6-C7 139°; C6-C7-C8-C9 -87° | 7.7